# Isomers, computed (gas phase, 298.15 K)

## C9H10O3S (±0.6 kcal/mol)

isomer,ΔH relative to the lowest isomer listed (kcal/mol)
COc1cccc(C(=O)OCS)c1,0.0
CC(=O)Cc1ccc(OC(C)=O)s1,0.2
C[S@](=O)CC(=O)Oc1ccccc1,11.1
COCC(=O)CC(=O)c1cccs1,17.1

## C7H17NSi (±0.19 kcal/mol)

isomer,ΔH relative to the lowest isomer listed (kcal/mol)
C[C@H]([C@@H]1CN1)[Si](C)(C)C,0.0
C[C@H]([C@H]1CN1)[Si](C)(C)C,0.4

## C7H14BrNO (±0.2 kcal/mol)

isomer,ΔH relative to the lowest isomer listed (kcal/mol)
CO/C(CC(C)C)=N/CBr,0.0
CO/C(CC(C)C)=N\CBr,5.2

## C5H9NO2 (±0.4 kcal/mol)

isomer,ΔH relative to the lowest isomer listed (kcal/mol)
C[C@H]1COC(=O)[C@@H]1N,0.0
N[C@H]1CC[C@@H]1C(=O)O,9.3
CC(=O)CC(=O)CN,10.5
N[C@H]1CC[C@H](O)C1=O,11.4
C=CCC(=O)OCN,12.7
C=COCNC(C)=O,17.4
C[C@H]1C[N@]1CC(=O)O,22.3
NCCC(C=O)C=O,24.2
COC[C@H]1N[C@@H]1C=O,51.2
C=CC/C(=N\O)OC,63.5
CC[C@H](CC=O)N=O,63.7
C=CCCCON=O,81.2